Tautomers, calculated (gas phase, 298.15 K, ±0.5 kcal/mol):

tautomer A: tautomer B; ΔH (A to B) (kcal/mol); ΔG (A to B) (kcal/mol); B at equilibrium (%)
C=C(O)N1CCC(C(C)(C)C)C1: CC(=O)N1CCC(C(C)(C)C)C1; -24.5; -24.9; >99
CC(C)CN=C(O)NCC(=O)O: CC(C)CNC(=O)NCC(=O)O; -16.2; -16.0; >99
CC(C)CNC(O)=NCC(=O)O: CC(C)CNC(=O)NCC(=O)O; -14.6; -14.8; >99
CC(C)CN=C(O)NC=C(O)O: CC(C)CNC(=O)NCC(=O)O; -35.8; -36.2; >99
CC(C)CNC(=O)NC=C(O)O: CC(C)CNC(=O)NCC(=O)O; -20.3; -20.3; >99
C=C(O)NC(Cl)c1ccncc1: CC(=O)NC(Cl)c1ccncc1; -22.6; -23.5; >99
CC(O)=NC(Cl)c1ccncc1: CC(=O)NC(Cl)c1ccncc1; -11.3; -12.2; >99
CN(CS)C(O)=CO: CN(CS)C(=O)CO; -24.2; -24.4; >99
CN(CS)C(O)C=O: CN(CS)C(=O)CO; -18.2; -18.4; >99